Enthalpies of homolysis, calculated (isolated molecules, 298.15 K, machine-learned potential, ±0.4 kcal/mol)

CP(C)C(=O)CC=O:

| bond | radicals formed | enthalpy of homolysis (kcal/mol) |
| --- | --- | --- |
| C-H | [CH2]P(C)C(=O)CC=O + [H] | 96.5 |
| C-H | CP(C)C(=O)C[C]=O + [H] | 89.9 |
| C-H | CP(C)C(=O)[CH]C=O + [H] | 89.5 |
| C-C | [CH2]C(=O)P(C)C + [CH]=O | 75.9 |
| C-P | [CH3] + C[P]C(=O)CC=O | 73.5 |
| C-C | CP(C)[C]=O + [CH2]C=O | 68.2 |
| C-P | C[P]C + O=[C]CC=O | 64.7 |

CP(C)CC(=O)Cl:

| bond | radicals formed | enthalpy of homolysis (kcal/mol) |
| --- | --- | --- |
| C-H | [CH2]P(C)CC(=O)Cl + [H] | 98.3 |
| C-H | CP(C)[CH]C(=O)Cl + [H] | 89.1 |
| C-Cl | CP(C)C[C]=O + [Cl] | 84.2 |
| C-C | [CH2]P(C)C + O=[C]Cl | 83.2 |
| C-P | [CH3] + C[P]CC(=O)Cl | 75.0 |
| C-P | C[P]C + [CH2]C(=O)Cl | 70.2 |

CP(C)CC(N)=O:

| bond | radicals formed | enthalpy of homolysis (kcal/mol) |
| --- | --- | --- |
| N-H | CP(C)CC([NH])=O + [H] | 111.8 |
| C-N | CP(C)C[C]=O + [NH2] | 98.2 |
| C-H | [CH2]P(C)CC(N)=O + [H] | 98.0 |
| C-H | CP(C)[CH]C(N)=O + [H] | 93.2 |
| C-C | [CH2]P(C)C + N[C]=O | 83.4 |
| C-P | [CH3] + C[P]CC(N)=O | 74.4 |
| C-P | C[P]C + [CH2]C(N)=O | 71.0 |

CP(C)CC=O:

| bond | radicals formed | enthalpy of homolysis (kcal/mol) |
| --- | --- | --- |
| C-H | [CH2]P(C)CC=O + [H] | 98.0 |
| C-H | CP(C)C[C]=O + [H] | 88.4 |
| C-H | CP(C)[CH]C=O + [H] | 87.5 |
| C-C | [CH2]P(C)C + [CH]=O | 79.2 |
| C-P | [CH3] + C[P]CC=O | 73.7 |
| C-P | C[P]C + [CH2]C=O | 66.8 |